Bond lengths and angles of O=C(N[C@@H]1CCOc2conc21)[C@@H]1CC[C@@H]([N+](=O)[O-])CNC1, calculated (isolated molecules, atoms numbered as in the SMILES, hydrogens last)

| bond | length (Å) |
| --- | --- |
| O1=C2 | 1.225 |
| C2-N3 | 1.353 |
| N3-C4 | 1.448 |
| C4-C5 | 1.533 |
| C5-C6 | 1.520 |
| C6-O7 | 1.439 |
| O7-C8 | 1.349 |
| C8:C9 | 1.356 |
| C9:O10 | 1.352 |
| O10:N11 | 1.385 |
| N11:C12 | 1.307 |
| C2-C13 | 1.515 |
| C13-C14 | 1.534 |
| C14-C15 | 1.529 |
| C15-C16 | 1.521 |
| C16-N17 | 1.500 |
| N17=O18 | 1.223 |
| N17-O19 | 1.222 |
| C16-C20 | 1.537 |
| C20-N21 | 1.443 |
| N21-C22 | 1.449 |
| C12-C4 | 1.491 |
| C22-C13 | 1.543 |
| C12:C8 | 1.417 |

| angle | value (degrees) |
| --- | --- |
| O1-C2-N3 | 121.7 |
| O1-C2-C13 | 121.7 |
| N3-C2-C13 | 116.5 |
| C2-N3-C4 | 120.5 |
| N3-C4-C5 | 113.7 |
| N3-C4-C12 | 110.2 |
| C5-C4-C12 | 106.2 |
| C4-C5-C6 | 110.1 |
| C5-C6-O7 | 112.7 |
| C6-O7-C8 | 112.1 |
| O7-C8-C9 | 130.2 |
| O7-C8-C12 | 125.6 |
| C9-C8-C12 | 104.1 |
| C8-C9-O10 | 109.1 |